Bond dissociation enthalpy by substituent, calculated (gas phase, 298.15 K, ±0.5 kcal/mol)

substituent,molecule,product,bond dissociation enthalpy (kcal/mol)
isopropyl,CCc1ccc2ccc(C(C)C)nc2c1,CCc1ccc2[c]cc(C(C)C)nc2c1 + [H],112.1
aminomethyl,CCc1ccc2ccc(CN)nc2c1,CCc1ccc2[c]cc(CN)nc2c1 + [H],112.1
ethyl,CCc1ccc2ccc(CC)nc2c1,CCc1ccc2[c]cc(CC)nc2c1 + [H],112.1
dimethylamino,CCc1ccc2ccc(N(C)C)nc2c1,CCc1ccc2[c]cc(N(C)C)nc2c1 + [H],112.1
cyclopropyl,CCc1ccc2ccc(C3CC3)nc2c1,CCc1ccc2[c]cc(C3CC3)nc2c1 + [H],112.2
H,CCc1ccc2cccnc2c1,CCc1ccc2[c]ccnc2c1 + [H],112.3
acetyl,CCc1ccc2ccc(C(C)=O)nc2c1,CCc1ccc2[c]cc(C(C)=O)nc2c1 + [H],112.3
methylthio,CCc1ccc2ccc(SC)nc2c1,CCc1ccc2[c]cc(SC)nc2c1 + [H],112.4
formyl,CCc1ccc2ccc(C=O)nc2c1,CCc1ccc2[c]cc(C=O)nc2c1 + [H],112.5
mercapto,CCc1ccc2ccc(S)nc2c1,CCc1ccc2[c]cc(S)nc2c1 + [H],112.5
carbamoyl,CCc1ccc2ccc(C(N)=O)nc2c1,CCc1ccc2[c]cc(C(N)=O)nc2c1 + [H],112.5
hydroxymethyl,CCc1ccc2ccc(CO)nc2c1,CCc1ccc2[c]cc(CO)nc2c1 + [H],112.6
ethynyl,C#Cc1ccc2ccc(CC)cc2n1,C#Cc1c[c]c2ccc(CC)cc2n1 + [H],112.6
methoxycarbonyl,CCc1ccc2ccc(C(=O)OC)nc2c1,CCc1ccc2[c]cc(C(=O)OC)nc2c1 + [H],112.6
bromo,CCc1ccc2ccc(Br)nc2c1,CCc1ccc2[c]cc(Br)nc2c1 + [H],112.7
acetamido,CCc1ccc2ccc(NC(C)=O)nc2c1,CCc1ccc2[c]cc(NC(C)=O)nc2c1 + [H],112.7
methoxy,CCc1ccc2ccc(OC)nc2c1,CCc1ccc2[c]cc(OC)nc2c1 + [H],112.7
trifluoromethyl,CCc1ccc2ccc(C(F)(F)F)nc2c1,CCc1ccc2[c]cc(C(F)(F)F)nc2c1 + [H],113.0
acetoxy,CCc1ccc2ccc(OC(C)=O)nc2c1,CCc1ccc2[c]cc(OC(C)=O)nc2c1 + [H],113.0
fluoro,CCc1ccc2ccc(F)nc2c1,CCc1ccc2[c]cc(F)nc2c1 + [H],113.2

substituent,molecule,product,bond dissociation enthalpy (kcal/mol)
methylthio,CSCOc1cccc(Br)c1,CSCOc1[c]c(Br)ccc1 + [H],112.8
amino,NCOc1cccc(Br)c1,NCOc1[c]c(Br)ccc1 + [H],112.9
phenyl,Brc1cccc(OCc2ccccc2)c1,Brc1[c]c(OCc2ccccc2)ccc1 + [H],113.4
cyclopropyl,Brc1cccc(OCC2CC2)c1,Brc1[c]c(OCC2CC2)ccc1 + [H],113.7
H,COc1cccc(Br)c1,COc1[c]c(Br)ccc1 + [H],113.9
methoxycarbonyl,COC(=O)COc1cccc(Br)c1,COC(=O)COc1[c]c(Br)ccc1 + [H],113.9
tert-butyl,CC(C)(C)COc1cccc(Br)c1,CC(C)(C)COc1[c]c(Br)ccc1 + [H],113.9
cyano,N#CCOc1cccc(Br)c1,N#CCOc1[c]c(Br)ccc1 + [H],113.9
nitro,O=[N+]([O-])COc1cccc(Br)c1,O=[N+]([O-])COc1[c]c(Br)ccc1 + [H],113.9
benzyl,Brc1cccc(OCCc2ccccc2)c1,Brc1[c]c(OCCc2ccccc2)ccc1 + [H],113.9
aminomethyl,NCCOc1cccc(Br)c1,NCCOc1[c]c(Br)ccc1 + [H],114.0
hydroxymethyl,OCCOc1cccc(Br)c1,OCCOc1[c]c(Br)ccc1 + [H],114.0
formyl,O=CCOc1cccc(Br)c1,O=CCOc1[c]c(Br)ccc1 + [H],114.1
chloro,ClCOc1cccc(Br)c1,ClCOc1[c]c(Br)ccc1 + [H],114.2
acetyl,CC(=O)COc1cccc(Br)c1,CC(=O)COc1[c]c(Br)ccc1 + [H],114.2
acetoxy,CC(=O)OCOc1cccc(Br)c1,CC(=O)OCOc1[c]c(Br)ccc1 + [H],114.3
methylsulfonyl,CS(=O)(=O)COc1cccc(Br)c1,CS(=O)(=O)COc1[c]c(Br)ccc1 + [H],114.4
methoxy,COCOc1cccc(Br)c1,COCOc1[c]c(Br)ccc1 + [H],114.5
fluoro,FCOc1cccc(Br)c1,FCOc1[c]c(Br)ccc1 + [H],114.7
acetamido,CC(=O)NCOc1cccc(Br)c1,CC(=O)NCOc1[c]c(Br)ccc1 + [H],115.8

substituent,molecule,product,bond dissociation enthalpy (kcal/mol)
tert-butyl,COc1cccc(C(C)(C)C)n1,COc1c[c]cc(C(C)(C)C)n1 + [H],112.0
aminomethyl,COc1cccc(CN)n1,COc1c[c]cc(CN)n1 + [H],112.2
ethyl,CCc1cccc(OC)n1,CCc1c[c]cc(OC)n1 + [H],112.2
benzyl,COc1cccc(Cc2ccccc2)n1,COc1c[c]cc(Cc2ccccc2)n1 + [H],112.2
cyclopropyl,COc1cccc(C2CC2)n1,COc1c[c]cc(C2CC2)n1 + [H],112.2
H,COc1ccccn1,COc1c[c]ccn1 + [H],112.3
amino,COc1cccc(N)n1,COc1c[c]cc(N)n1 + [H],112.3
methylthio,COc1cccc(SC)n1,COc1c[c]cc(SC)n1 + [H],112.4
vinyl,C=Cc1cccc(OC)n1,C=Cc1c[c]cc(OC)n1 + [H],112.4
acetyl,COc1cccc(C(C)=O)n1,COc1c[c]cc(C(C)=O)n1 + [H],112.4
mercapto,COc1cccc(S)n1,COc1c[c]cc(S)n1 + [H],112.5
hydroxymethyl,COc1cccc(CO)n1,COc1c[c]cc(CO)n1 + [H],112.5
carbamoyl,COc1cccc(C(N)=O)n1,COc1c[c]cc(C(N)=O)n1 + [H],112.6
bromo,COc1cccc(Br)n1,COc1c[c]cc(Br)n1 + [H],112.6
ethynyl,C#Cc1cccc(OC)n1,C#Cc1c[c]cc(OC)n1 + [H],112.7
methoxycarbonyl,COC(=O)c1cccc(OC)n1,COC(=O)c1c[c]cc(OC)n1 + [H],112.7
methylsulfonyl,COc1cccc(S(C)(=O)=O)n1,COc1c[c]cc(S(C)(=O)=O)n1 + [H],112.8
acetoxy,COc1cccc(OC(C)=O)n1,COc1c[c]cc(OC(C)=O)n1 + [H],113.0
carboxy,COc1cccc(C(=O)O)n1,COc1c[c]cc(C(=O)O)n1 + [H],113.0
trifluoromethyl,COc1cccc(C(F)(F)F)n1,COc1c[c]cc(C(F)(F)F)n1 + [H],113.1